# Conformers (computed, isolated molecules, atoms numbered as in the SMILES, hydrogens last, ±0.004 eV)

## CN[C@@H]1CNC[C@H]1NS(=O)(=O)c1ccccc1

conformer  shape                                                                                                       relative energy (eV)
1          C1-N2-C3-C4 -65°; C6-C7-N8-S9 -167°; C7-N8-S9-O10 -27°; N8-S9-C12-C13 -102°                                 0.000
2          C1-N2-C3-C4 -175°; C6-C7-N8-S9 -88°; C7-N8-S9-O10 35°; N8-S9-C12-C13 -67°                                   0.037
3          C1-N2-C3-C4 -66°; C6-C7-N8-S9 -76°; C7-N8-S9-O10 55°; N8-S9-C12-C13 -84°                                    0.041
4          C1-N2-C3-C4 -69°; C6-C7-N8-S9 -88°; C7-N8-S9-O10 32°; N8-S9-C12-C13 116°                                    0.060
5          C1-N2-C3-C4 -66°; C6-C7-N8-S9 -164°; C7-N8-S9-O10 -30°; N8-S9-C12-C13 76°; hydrogen bond N2-H···O10 2.21 Å  0.066

## C=C(OC)[C@@]1(NC(=O)c2nnsn2)CCC[C@@H]1S(C)(=O)=O

conformer  shape                                                                                                                    relative energy (eV)
1          C1-C2-O3-C4 -3°; C1-C2-C5-N6 -5°; C2-C5-N6-C7 77°; C5-N6-C7-O8 -2°; N6-C7-C9-N10 -1°; hydrogen bond N6-H···O21 1.96 Å    0.000
2          C1-C2-O3-C4 -3°; C1-C2-C5-N6 -7°; C2-C5-N6-C7 78°; C5-N6-C7-O8 -1°; N6-C7-C9-N10 -178°; hydrogen bond N6-H···O20 1.95 Å  0.005
3          C1-C2-O3-C4 8°; C1-C2-C5-N6 -159°; C2-C5-N6-C7 58°; C5-N6-C7-O8 7°; N6-C7-C9-N10 3°; hydrogen bond N6-H···O20 1.99 Å     0.073
4          C1-C2-O3-C4 1°; C1-C2-C5-N6 -22°; C2-C5-N6-C7 160°; C5-N6-C7-O8 -11°; N6-C7-C9-N10 4°                                    0.089
5          C1-C2-O3-C4 6°; C1-C2-C5-N6 -3°; C2-C5-N6-C7 78°; C5-N6-C7-O8 1°; N6-C7-C9-N10 177°; hydrogen bond N6-H···O20 1.99 Å     0.089

## NCN1[C@@H](SCc2ncn[nH]2)O[C@@H]([N+](=O)[O-])[C@H]1Cl

conformer  shape                                                                                                                          relative energy (eV)
1          H19-N1-C2-N3 68°; N1-C2-N3-C4 -173°; N3-C4-S5-C6 54°; C4-S5-C6-C7 -78°; S5-C6-C7-N8 -71°; hydrogen bond N11-H···O15 2.26 Å     0.000
2          H19-N1-C2-N3 166°; N1-C2-N3-C4 -59°; N3-C4-S5-C6 -64°; C4-S5-C6-C7 80°; S5-C6-C7-N8 -138°; hydrogen bond N1-H···N8 2.20 Å      0.007
3          H19-N1-C2-N3 160°; N1-C2-N3-C4 70°; N3-C4-S5-C6 -159°; C4-S5-C6-C7 -73°; S5-C6-C7-N8 171°; hydrogen bond N11-H···O15 1.97 Å    0.029
4          H19-N1-C2-N3 128°; N1-C2-N3-C4 62°; N3-C4-S5-C6 48°; C4-S5-C6-C7 175°; S5-C6-C7-N8 90°                                         0.039
5          H19-N1-C2-N3 -73°; N1-C2-N3-C4 -167°; N3-C4-S5-C6 -160°; C4-S5-C6-C7 -73°; S5-C6-C7-N8 170°; hydrogen bond N11-H···O15 1.98 Å  0.124

## NCN1[C@@H](SCc2ncn[nH]2)O[C@H]([N+](=O)[O-])[C@@H]1Cl

conformer  shape                                                                                     relative energy (eV)
1          H19-N1-C2-N3 -160°; N1-C2-N3-C4 47°; N3-C4-S5-C6 69°; C4-S5-C6-C7 -64°; S5-C6-C7-N8 122°  0.000
2          H19-N1-C2-N3 51°; N1-C2-N3-C4 -173°; N3-C4-S5-C6 37°; C4-S5-C6-C7 58°; S5-C6-C7-N8 -143°  0.001
3          H19-N1-C2-N3 -157°; N1-C2-N3-C4 46°; N3-C4-S5-C6 54°; C4-S5-C6-C7 70°; S5-C6-C7-N8 -134°  0.011
4          H19-N1-C2-N3 54°; N1-C2-N3-C4 -176°; N3-C4-S5-C6 54°; C4-S5-C6-C7 148°; S5-C6-C7-N8 142°  0.131

## NC[C@@H](CCl)c1ccc(F)cc1

conformer  shape                                                                      relative energy (eV)
1          H13-N1-C2-C3 83°; N1-C2-C3-C4 -46°; C2-C3-C4-Cl5 -56°; C2-C3-C6-C7 123°    0.000
2          H13-N1-C2-C3 -174°; N1-C2-C3-C4 176°; C2-C3-C4-Cl5 -64°; C2-C3-C6-C7 -62°  0.000
3          H13-N1-C2-C3 64°; N1-C2-C3-C4 174°; C2-C3-C4-Cl5 -174°; C2-C3-C6-C7 116°   0.023
4          H13-N1-C2-C3 58°; N1-C2-C3-C4 178°; C2-C3-C4-Cl5 -171°; C2-C3-C6-C7 122°   0.027
5          H13-N1-C2-C3 -172°; N1-C2-C3-C4 62°; C2-C3-C4-Cl5 -171°; C2-C3-C6-C7 -63°  0.027

## C=C[C@@H](N/C=C/c1ccco1)c1ccc(N)cc1

conformer  shape                                                                                        relative energy (eV)
1          C1-C2-C3-N4 117°; C2-C3-N4-C5 -164°; C3-N4-C5-C6 -17°; C5-C6-C7-C8 176°; C2-C3-C12-C13 84°   0.000
2          C1-C2-C3-N4 132°; C2-C3-N4-C5 -78°; C3-N4-C5-C6 15°; C5-C6-C7-C8 -178°; C2-C3-C12-C13 114°   0.037
3          C1-C2-C3-N4 121°; C2-C3-N4-C5 -63°; C3-N4-C5-C6 -150°; C5-C6-C7-C8 179°; C2-C3-C12-C13 101°  0.054
4          C1-C2-C3-N4 10°; C2-C3-N4-C5 -172°; C3-N4-C5-C6 12°; C5-C6-C7-C8 178°; C2-C3-C12-C13 107°    0.059
5          C1-C2-C3-N4 -9°; C2-C3-N4-C5 -75°; C3-N4-C5-C6 -155°; C5-C6-C7-C8 179°; C2-C3-C12-C13 125°   0.060